Geometry and vibrations of C#C[C@@H]1[C@H](C)OCO[C@]1(C=O)[N+](=O)[O-], C8H9NO5, computed (gas phase, Å, at the energy minimum):

23
C#C[C@@H]1[C@H](C)OCO[C@]1(C=O)[N+](=O)[O-] C8H9NO5
C -0.02 1.75 -2.39
C 0.18 0.90 -1.56
C 0.44 -0.12 -0.55
C -0.78 -1.03 -0.32
C -1.35 -1.60 -1.59
O -1.80 -0.27 0.32
C -1.38 0.18 1.56
O -0.28 1.08 1.46
C 0.81 0.53 0.79
C 1.57 -0.42 1.74
O 1.69 -1.60 1.54
N 1.79 1.66 0.55
O 1.43 2.81 0.70
O 2.90 1.27 0.21
H -0.19 2.51 -3.11
H 1.28 -0.74 -0.86
H -0.47 -1.83 0.36
H -2.19 -2.25 -1.35
H -0.59 -2.18 -2.11
H -1.69 -0.80 -2.24
H -2.18 0.75 2.01
H -1.09 -0.67 2.19
H 1.94 0.08 2.65

Vibrational wavenumbers, cm⁻¹: 59, 73, 85, 116, 132, 151, 194, 214, 226, 250, 292, 326, 339, 376, 386, 441, 468, 517, 594, 647, 660, 673, 681, 723, 802, 832, 861, 922, 934, 988, 1030, 1057, 1072, 1125, 1130, 1162, 1172, 1216, 1256, 1287, 1320, 1330, 1376, 1388, 1398, 1408, 1432, 1448, 1492, 1507, 1527, 1637, 1792, 2184, 2973, 2991, 3039, 3055, 3085, 3137, 3150, 3174, 3462
Zero-point energy: 106.9 kcal/mol
Entropy at 298.15 K (vibrations below 60 cm^-1 counted as 60): 475.9 J/(mol K)
Rotational constants (GHz): 0.951, 0.707, 0.584